**Vibrations (computed, isolated molecules, harmonic)**

F[C@H]1NCC[C@H]2CCCC[C@H]21, C9H16FN

Frequencies (harmonic, cm-1): 122, 161, 182, 210, 288, 321, 330, 368, 393, 440, 483, 495, 572, 612, 671, 778, 810, 834, 861, 878, 896, 917, 946, 970, 986, 1030, 1048, 1061, 1079, 1091, 1113, 1116, 1154, 1173, 1193, 1228, 1238, 1273, 1282, 1296, 1323, 1335, 1345, 1360, 1366, 1376, 1384, 1389, 1392, 1398, 1411, 1426, 1483, 1488, 1490, 1496, 1501, 1502, 1513, 2996, 3014, 3019, 3022, 3027, 3029, 3031, 3035, 3036, 3066, 3076, 3077, 3083, 3095, 3100, 3504
Zero-point energy: 647 kJ/mol
Entropy at 298.15 K (vibrations below 60 cm^-1 counted as 60): 390.2 J/(mol K)
Rotational constants (GHz): 1.678, 0.974, 0.728

F[C@H]1NCC[C@H]2CCCC[C@@H]21, C9H16FN

Frequencies (harmonic, cm-1): 100, 136, 176, 231, 277, 307, 353, 389, 392, 432, 452, 490, 527, 562, 586, 802, 843, 855, 859, 876, 915, 935, 947, 986, 1012, 1054, 1068, 1074, 1084, 1102, 1123, 1148, 1174, 1181, 1192, 1205, 1244, 1257, 1279, 1292, 1316, 1323, 1331, 1355, 1372, 1377, 1381, 1386, 1393, 1399, 1406, 1444, 1483, 1491, 1493, 1493, 1497, 1508, 1516, 2942, 2946, 2972, 3009, 3012, 3019, 3024, 3028, 3034, 3065, 3075, 3080, 3083, 3091, 3092, 3524
Zero-point energy: 645 kJ/mol
Entropy at 298.15 K (vibrations below 60 cm^-1 counted as 60): 394.4 J/(mol K)
Rotational constants (GHz): 1.669, 0.950, 0.642

F[C@H]1NCC[C@@H]2CCCC[C@@H]21, C9H16FN

Frequencies (harmonic, cm-1): 80, 116, 180, 239, 266, 304, 326, 363, 410, 432, 469, 492, 595, 628, 636, 732, 787, 820, 861, 879, 908, 909, 921, 950, 987, 1010, 1038, 1052, 1065, 1106, 1115, 1118, 1152, 1169, 1214, 1228, 1247, 1271, 1279, 1284, 1316, 1339, 1342, 1345, 1364, 1372, 1382, 1390, 1391, 1402, 1412, 1442, 1489, 1493, 1495, 1498, 1502, 1511, 1525, 2999, 3010, 3015, 3024, 3027, 3028, 3042, 3044, 3070, 3075, 3077, 3081, 3086, 3092, 3104, 3578
Zero-point energy: 646 kJ/mol
Entropy at 298.15 K (vibrations below 60 cm^-1 counted as 60): 396.5 J/(mol K)
Rotational constants (GHz): 1.596, 1.046, 0.755